Geometry, calculated (isolated molecules, Å, at the energy minimum):

21
C7H11FO2
H -0.08 0.67 -2.55
O 1.00 1.10 2.08
H 1.72 -0.93 -1.98
C 0.81 -0.90 -1.39
C 1.09 -1.29 0.05
F -0.06 -1.85 -1.95
H -1.84 -0.20 -1.04
O -0.61 2.47 1.36
C -1.13 0.52 -0.66
H -1.80 0.15 1.34
H 0.10 -1.39 1.96
H 1.48 -2.30 0.07
C -0.03 1.26 1.48
H 0.86 1.22 -1.17
H -0.04 3.09 1.84
H -0.88 -1.95 0.61
C -0.16 -1.19 0.92
C 0.14 0.46 -1.50
H -1.58 1.51 -0.73
H 1.86 -0.62 0.44
C -0.84 0.17 0.81

Structure: O=C(O)[C@@H]1CC[C@@H](F)CC1

27
C11H12F3N
C 2.44 -0.56 0.34
C -2.64 0.64 1.16
H 3.68 -2.62 -0.95
C -0.39 0.67 -0.48
C -2.01 -0.55 0.81
F -3.99 2.98 1.61
N 2.06 -1.24 -0.90
H -0.94 -2.69 -0.35
C 3.22 -1.82 -1.55
C -0.28 -1.84 -0.39
H 3.97 -1.05 -1.72
C -2.77 3.14 1.08
H 2.93 -1.26 1.03
H 0.47 0.69 -1.13
F -2.03 3.80 2.00
H -2.41 -1.49 1.17
H -0.64 2.80 -0.52
H 2.93 -2.23 -2.52
H 1.56 -0.16 0.83
C 0.97 -2.10 -0.83
H -3.51 0.62 1.80
C -2.14 1.84 0.69
H 1.16 -3.11 -1.19
F -2.90 3.97 0.04
C -0.87 -0.56 -0.00
H 3.12 0.25 0.11
C -1.02 1.86 -0.14

Structure: CN(C)/C=C\c1ccc(C(F)(F)F)cc1

22
C8H10N2O2
H 2.57 2.63 0.14
C 1.53 0.87 -0.36
H 1.51 2.05 1.39
H -2.95 -0.59 0.06
N 0.57 3.17 -0.09
C -2.07 -1.01 0.53
C 0.67 -0.68 -1.82
C -1.83 -1.18 1.93
N 0.64 0.59 -1.21
C -0.59 -1.72 2.03
C -0.55 -1.53 -1.53
H -2.48 -0.93 2.75
H -1.37 -1.15 -2.15
C 1.57 2.21 0.31
H 0.01 -2.04 2.86
H -0.35 2.76 0.04
H -0.33 -2.55 -1.85
O -0.05 -1.91 0.79
C -0.97 -1.46 -0.11
H 2.29 0.14 -0.06
H 0.65 3.35 -1.08
O 1.55 -1.03 -2.57

Structure: NC/C=N/C(=O)Cc1ccco1

22
C8H10N2O2
C 1.41 -0.36 1.54
H -2.71 0.74 -1.47
C -1.07 1.73 -0.56
O 0.74 -1.59 -0.20
N 0.12 1.99 -0.90
C 1.96 0.38 -0.91
H -0.25 -3.11 0.80
C -1.87 0.48 -0.84
C 1.41 -0.47 0.18
H -1.26 -0.24 -1.38
C 0.87 1.10 -1.69
O 0.74 1.01 -2.88
N -2.37 -0.15 0.38
H 0.48 -1.75 3.05
C 0.68 -1.49 2.03
C 0.30 -2.20 0.93
H 2.52 -0.23 -1.63
H -2.99 0.48 0.88
H 2.62 1.12 -0.48
H -1.58 2.49 0.04
H -1.61 -0.39 1.00
H 1.86 0.43 2.11

Structure: NC/C=N\C(=O)Cc1ccco1

47
C16H26N2O3
H -3.08 -1.93 -1.33
H 0.75 5.09 3.10
H -0.89 -1.48 -3.05
H 2.39 -1.74 0.94
C -1.25 -1.59 -0.23
N 2.04 -3.31 -1.18
H -1.54 -2.27 0.58
H 3.01 -3.27 -3.01
C -2.79 0.63 0.65
C -0.54 -0.41 0.44
H -2.58 1.38 -0.13
H -0.47 2.40 0.12
H -0.77 -3.30 -1.43
H -3.52 1.05 1.34
O -1.06 1.71 3.23
C 0.86 4.48 2.21
C 0.99 -2.68 -0.38
H 0.72 -3.39 0.41
H -1.26 4.00 2.41
C -0.30 -2.35 -1.16
C -0.22 2.55 1.17
H 1.59 1.36 1.65
C 1.04 -2.42 -3.29
H 1.29 -1.89 -4.21
C 2.30 -2.66 -2.46
C -2.52 -1.10 -0.89
C -0.49 4.00 1.64
C 1.31 2.38 1.41
H 0.42 -0.63 -2.28
O -3.39 -0.51 0.06
O 0.59 -0.85 1.17
H 0.61 -3.38 -3.57
H 1.31 2.88 3.36
H -0.83 4.62 0.81
H -2.30 -0.37 -1.68
C 1.55 -1.45 0.32
N 1.65 3.29 2.50
H 1.85 2.69 0.51
C 0.02 -1.62 -2.47
H 1.91 -0.71 -0.41
C -0.93 1.53 2.04
H -0.22 0.30 -0.34
C -1.50 0.28 1.39
H 1.39 5.07 1.46
H 1.79 -4.28 -1.35
H -1.74 -0.41 2.20
H 2.79 -1.70 -2.27

Structure: O=C([C@H]1CCNC1)[C@H]1COC[C@H]2[C@H]3CCCN[C@H]3CO[C@@H]21